## Proton affinity by substituent (computed, isolated molecules, 298.15 K, machine-learned potential, ±0.5 kcal/mol)

substituent	molecule	product	proton affinity (kcal/mol)
trifluoromethyl	C#Cc1nccc(C(F)(F)F)n1	C#Cc1nccc(C(F)(F)F)[nH+]1	204.6
hydroxy	C#Cc1nccc(O)n1	C#Cc1nccc(O)[nH+]1	210.2
carboxy	C#Cc1nccc(C(=O)O)n1	C#Cc1nccc(C(=O)O)[nH+]1	211.2
ethynyl	C#Cc1ccnc(C#C)n1	C#Cc1ccnc(C#C)[nH+]1	215.4
ethyl	C#Cc1nccc(CC)n1	C#Cc1nccc(CC)[nH+]1	219.3
hydroxymethyl	C#Cc1nccc(CO)n1	C#Cc1nccc(CO)[nH+]1	219.8
cyclopropyl	C#Cc1nccc(C2CC2)n1	C#Cc1nccc(C2CC2)[nH+]1	219.8
benzyl	C#Cc1nccc(Cc2ccccc2)n1	C#Cc1nccc(Cc2ccccc2)[nH+]1	223.8